Computed bond lengths and angles (gas phase, atoms numbered as in the SMILES, hydrogens last)

CS[C@@H](Br)CBr:

bond    length (Å)
C1-S2   1.798
S2-C3   1.779
C3-Br4  1.981
C3-C5   1.513
C5-Br6  1.941

angle      value (degrees)
C1-S2-C3   100.8
S2-C3-Br4  112.5
S2-C3-C5   117.2
Br4-C3-C5  104.7
C3-C5-Br6  111.3

CS[C@@H](Br)COC(F)(F)F:

bond    length (Å)
C1-S2   1.799
S2-C3   1.779
C3-Br4  1.968
C3-C5   1.515
C5-O6   1.433
O6-C7   1.337
C7-F8   1.317
C7-F9   1.341
C7-F10  1.338

angle      value (degrees)
C1-S2-C3   101.1
S2-C3-Br4  113.4
S2-C3-C5   116.3
Br4-C3-C5  105.0
C3-C5-O6   107.2
C5-O6-C7   114.8
O6-C7-F8   108.5
O6-C7-F9   112.3
O6-C7-F10  112.5
F8-C7-F9   108.3
F8-C7-F10  108.7
F9-C7-F10  106.4